Geometry and vibrations, computed (gas phase, Å, at the energy minimum)

C(=C/[C@H]1CCCNC1)/c1ccc2ncncc2c1, C15H17N3

Frequencies (harmonic, cm-1): 24, 40, 55, 102, 127, 158, 178, 234, 258, 277, 332, 383, 400, 405, 431, 449, 461, 475, 488, 529, 556, 572, 641, 658, 676, 748, 763, 788, 797, 808, 839, 867, 882, 892, 904, 924, 951, 956, 972, 975, 995, 1002, 1006, 1007, 1072, 1095, 1104, 1117, 1155, 1166, 1167, 1174, 1187, 1209, 1225, 1261, 1268, 1284, 1288, 1305, 1317, 1343, 1347, 1368, 1381, 1388, 1392, 1413, 1426, 1445, 1454, 1464, 1483, 1487, 1494, 1504, 1514, 1531, 1610, 1620, 1669, 1690, 2926, 2935, 3012, 3041, 3061, 3073, 3080, 3087, 3093, 3127, 3148, 3153, 3178, 3192, 3196, 3210, 3536
Zero-point energy: 186.5 kcal/mol
Entropy at 298.15 K (vibrations below 60 cm^-1 counted as 60): 503.1 J/(mol K)
Rotational constants (GHz): 0.795, 0.221, 0.187

35
C(=C/[C@H]1CCCNC1)/c1ccc2ncncc2c1 C15H17N3
H -1.856 -0.902 -1.187
H 2.943 -2.227 1.676
N 0.842 0.039 4.978
H -2.050 0.810 2.597
C 0.906 -0.430 3.701
C 0.092 -0.111 -1.699
C 0.824 -1.396 -1.476
C -1.382 -0.372 -2.014
C 2.024 -1.187 3.283
H 0.136 0.508 -0.801
H 0.736 0.039 -3.744
H -0.024 2.622 -2.303
H 1.067 -1.952 -2.377
H -1.627 0.983 -4.303
C -0.087 1.938 -3.152
H -3.062 0.724 -2.341
N -1.286 1.032 4.486
H 0.321 2.451 -4.023
N -2.073 0.893 -2.224
H -0.877 -0.497 0.786
C 1.235 -1.924 -0.313
C -1.548 1.595 -3.390
C 2.086 -1.649 1.996
H -0.290 1.109 6.299
C 1.058 -1.388 1.044
H 1.810 -2.843 -0.363
C 0.717 0.677 -2.854
C -0.229 0.728 5.288
H -2.134 2.500 -3.544
H -1.435 -1.030 -2.897
C -0.130 -0.183 2.777
C -1.222 0.576 3.258
C -0.048 -0.675 1.455
H 1.752 0.925 -2.616
H 2.809 -1.385 3.999

C(=C\[C@H]1CCCNC1)/c1ccc2ncncc2c1, C15H17N3

Frequencies (harmonic, cm-1): 14, 42, 51, 68, 136, 157, 169, 191, 239, 270, 283, 355, 370, 407, 413, 443, 458, 484, 486, 531, 543, 551, 629, 655, 663, 763, 778, 796, 797, 826, 837, 864, 871, 889, 898, 907, 936, 948, 972, 975, 986, 991, 998, 1005, 1054, 1097, 1109, 1135, 1141, 1166, 1169, 1172, 1193, 1228, 1237, 1261, 1270, 1296, 1309, 1326, 1330, 1339, 1348, 1356, 1368, 1383, 1390, 1395, 1405, 1419, 1450, 1467, 1481, 1488, 1489, 1500, 1503, 1536, 1612, 1617, 1669, 1704, 3006, 3011, 3019, 3021, 3025, 3072, 3076, 3087, 3091, 3132, 3139, 3149, 3167, 3192, 3193, 3212, 3509
Zero-point energy: 186.1 kcal/mol
Entropy at 298.15 K (vibrations below 60 cm^-1 counted as 60): 511.8 J/(mol K)
Rotational constants (GHz): 1.746, 0.132, 0.129

35
C(=C\[C@H]1CCCNC1)/c1ccc2ncncc2c1 C15H17N3
N 4.661 -0.336 3.394
H -1.440 0.458 -2.112
C 5.199 0.744 0.936
H 3.003 0.872 -0.688
C 3.653 -0.218 2.488
H -4.316 -1.963 -2.591
H -2.448 2.105 -0.576
H 0.344 -0.876 2.188
H -3.723 1.737 -2.502
C -0.840 -0.079 -0.152
H -3.382 -0.731 -3.428
H -5.514 0.247 -2.661
C -4.719 0.056 -1.941
C 1.541 0.030 0.624
H 2.187 -1.082 3.803
C -1.902 0.097 -1.186
H 0.766 0.538 -1.329
C -2.617 -1.226 -1.477
H -3.340 0.828 0.238
C 1.332 -0.531 1.917
H 5.442 1.174 -0.031
C 3.876 0.332 1.210
H -1.903 -1.956 -1.862
H -5.196 -0.287 -1.018
H -1.184 -0.430 0.817
N 6.175 0.633 1.806
H 6.650 0.002 3.718
C 2.811 0.446 0.290
N -4.055 1.320 -1.641
H -3.003 -1.626 -0.533
C 2.348 -0.654 2.824
C -2.934 1.141 -0.729
C -3.773 -1.026 -2.450
C 5.840 0.089 3.007
C 0.459 0.177 -0.352

CC(=O)Oc1cscc1C(F)(F)F, C7H5F3O2S

Frequencies (harmonic, cm-1): 28, 47, 72, 88, 101, 130, 198, 277, 284, 303, 370, 384, 462, 486, 548, 571, 593, 596, 670, 696, 722, 768, 804, 833, 883, 909, 922, 1020, 1053, 1071, 1164, 1185, 1195, 1220, 1255, 1314, 1411, 1457, 1480, 1487, 1504, 1610, 1821, 3068, 3145, 3186, 3266, 3308
Zero-point energy: 71.4 kcal/mol
Entropy at 298.15 K (vibrations below 60 cm^-1 counted as 60): 466.3 J/(mol K)
Rotational constants (GHz): 0.846, 0.628, 0.386

18
CC(=O)Oc1cscc1C(F)(F)F C7H5F3O2S
C 1.842 0.239 -0.876
C -1.723 0.240 2.187
O 2.627 0.750 -0.128
F -1.858 -1.791 -0.570
F -2.301 0.214 -1.206
H 1.303 0.113 -2.937
H 2.163 -1.285 -2.307
C 0.677 0.712 1.813
H 3.057 0.219 -2.609
C 0.052 0.222 0.702
S -0.428 0.836 3.117
O 0.551 -0.048 -0.548
C 2.112 -0.198 -2.281
C -1.332 -0.050 0.914
C -2.245 -0.586 -0.135
H -2.707 0.126 2.607
H 1.703 1.002 1.927
F -3.492 -0.714 0.331